## Heats of reaction, calculated (isolated molecules, 298.15 K, from a machine-learned potential, ±0.6 kcal/mol)

reaction	type	heat of reaction (kcal/mol)	Gibbs energy of reaction (kcal/mol)	log10 K
C=CCN(C)C(=O)CC1CC1 + water, O -> CN(CCCO)C(=O)CC1CC1	addition of water to the C=C bond	-12.5	-0.6	0.4
C=CCN(C)C(=O)CC=O + water, O -> C=CCNC + O=CCC(=O)O	hydrolysis of the C(=O)-N bond	8.1	5.9	-4.4
C=CCN(C)C(=O)CCC + water, O -> CCCC(=O)N(C)CCCO	addition of water to the C=C bond	-12.6	-0.7	0.5
C=CCN(C)C(=O)CCN + hydrogen bromide, Br -> CC(Br)CN(C)C(=O)CCN	addition of hydrogen bromide to the C=C bond	-19.5	-8.6	6.3
C=CCN(C)C(=O)CCc1ccccc1 + water, O -> C=CCNC + O=C(O)CCc1ccccc1	hydrolysis of the C(=O)-N bond	6.7	4.8	-3.6
C=CCN(C)C(=O)CF + bromine, BrBr -> CN(CC(Br)CBr)C(=O)CF	addition of bromine to the C=C bond	-29.2	-17.2	12.6
C=CCN(C)C(=O)COC(C)=O + water, O -> C=CCN(C)C(=O)CO + acetic acid, CC(=O)O	hydrolysis of the C(=O)-O bond	-0.3	-1.9	1.4
C=CCN(C)C(=O)CSC + water, O -> CSCC(=O)N(C)CCCO	addition of water to the C=C bond	-8.0	3.1	-2.3
C=CCN(C)C(=O)Cc1ccccc1 + chlorine, ClCl -> C=CCN(CCl)C(=O)Cc1ccccc1 + hydrogen chloride, Cl	chlorination of a saturated carbon	-31.2	-30.1	22.1
C=CCN(C)C(C)=O + hydrogen chloride, Cl -> CC(=O)N(C)CCCCl	addition of hydrogen chloride to the C=C bond	-15.2	-4.3	3.2
CC#CCC(=O)N(C)C + methane, C -> CC#CC + CC(=O)N(C)C	exchange of groups with methane	0.8	-0.6	0.5
CC#CCC(=O)N(C)CC1CCC1 + chlorine, ClCl -> CC#CC(Cl)C(=O)N(C)CC1CCC1 + hydrogen chloride, Cl	chlorination of a saturated carbon	-24.9	-24.2	17.8